Reaction energies (computed, isolated molecules, 298.15 K, ±0.4 to 1 kcal/mol):

| reaction | reaction enthalpy (kcal/mol) | Gibbs energy of reaction (kcal/mol) |
| --- | --- | --- |
| CC(=O)Oc1c[nH]c2cc(C(=O)O)ccc12 → CC(=O)Oc1c[nH]c2ccccc12 + O=C=O | -2.9 | -13.8 |
| C#CC1CC1N + [H][H] → C#CCC(C)N | -37.1 | -29.1 |
| C1CN=NC1 + ClCl → ClC1CCN=N1 + Cl | -28.6 | -28.0 |
| O=C(O)N1CCC(S)CC1 + ClCl → O=C(O)N1CCC(S)C(Cl)C1 + Cl | -30.5 | -29.8 |
| CC(=O)CC(C)=CS + ClCl → CC(=CS)CC(=O)CCl + Cl | -24.4 | -23.0 |
| CC(C)(C)C(=O)C=CC(O)C1CCC1 + ClCl → CC(C)(C)C(=O)C=CC(O)C1(Cl)CCC1 + Cl | -34.3 | -32.7 |
| NCC(NC(=O)c1ccccc1)[N+](=O)[O-] + O[N+](=O)[O-] → NCC(NC(=O)c1ccccc1[N+](=O)[O-])[N+](=O)[O-] + O | -24.9 | -23.4 |
| CCCC(=O)N(C)CC1CC1 + ClCl → CCCC(=O)N(C)CC1(Cl)CC1 + Cl | -31.0 | -29.7 |
| C1=CC(c2cccs2)OOC1 + O[N+](=O)[O-] → O=[N+]([O-])c1ccc(C2C=CCOO2)s1 + O | -26.2 | -24.9 |
| CC(=O)C1CCOCC1 + NO → CC(=NO)C1CCOCC1 + O | -11.1 | -9.5 |
| C#CCNS(=O)(=O)CCl + [H][H] → C=CCNS(=O)(=O)CCl | -42.2 | -33.3 |
| CNC1CCCC1CCO[Si](C)(C)C + C → CCC1CCCC1NC + CO[Si](C)(C)C | 7.6 | 3.1 |